Conformers, calculated (isolated molecules, atoms numbered as in the SMILES, hydrogens last, ±0.004 eV)

c1ccc(O[C@@H]2CC[C@H](c3ccncc3)C2)cc1:

conformer	shape	energy above the lowest (eV)
1	C3-C4-O5-C6 -174°; C4-O5-C6-C7 -175°; C8-C9-C10-C11 115°	0.000
2	C3-C4-O5-C6 -175°; C4-O5-C6-C7 -174°; C8-C9-C10-C11 -67°	0.000
3	C3-C4-O5-C6 -3°; C4-O5-C6-C7 -77°; C8-C9-C10-C11 -65°	0.022
4	C3-C4-O5-C6 -178°; C4-O5-C6-C7 -174°; C8-C9-C10-C11 -169°	0.075
5	C3-C4-O5-C6 3°; C4-O5-C6-C7 -77°; C8-C9-C10-C11 -117°	0.083

c1coc([C@@H]2CC[C@@H]([C@@H]3CO3)C2)c1:

conformer	shape	energy above the lowest (eV)
1	O3-C4-C5-C6 61°; C7-C8-C9-C10 145°	0.000
2	O3-C4-C5-C6 176°; C7-C8-C9-C10 140°	0.004
3	O3-C4-C5-C6 58°; C7-C8-C9-C10 153°	0.012
4	O3-C4-C5-C6 58°; C7-C8-C9-C10 -95°	0.014
5	O3-C4-C5-C6 62°; C7-C8-C9-C10 -96°	0.020

c1coc([C@@H]2CC[C@@H]([C@H]3CO3)C2)c1:

conformer	shape	energy above the lowest (eV)
1	O3-C4-C5-C6 61°; C7-C8-C9-C10 -21°	0.000
2	O3-C4-C5-C6 61°; C7-C8-C9-C10 -146°	0.003
3	O3-C4-C5-C6 62°; C7-C8-C9-C10 -21°	0.010
4	O3-C4-C5-C6 178°; C7-C8-C9-C10 -145°	0.011
5	O3-C4-C5-C6 57°; C7-C8-C9-C10 -142°	0.019

c1coc([C@@H]2CC[C@H](c3ccco3)C2)c1:

conformer	shape	energy above the lowest (eV)
1	O3-C4-C5-C6 61°; C7-C8-C9-C10 -100°	0.000
2	O3-C4-C5-C6 58°; C7-C8-C9-C10 -3°	0.012
3	O3-C4-C5-C6 57°; C7-C8-C9-C10 122°	0.014
4	O3-C4-C5-C6 56°; C7-C8-C9-C10 -1°	0.018
5	O3-C4-C5-C6 -62°; C7-C8-C9-C10 -115°	0.029

c1coc(C2CCCC2)c1:

conformer	shape	energy above the lowest (eV)
1	O3-C4-C5-C6 -61°	0.000
2	O3-C4-C5-C6 58°	0.002
3	O3-C4-C5-C6 -179°	0.002
4	O3-C4-C5-C6 -62°	0.006
5	O3-C4-C5-C6 126°	0.049

c1csc([C@@H]2CC[C@H]([C@@H]3CO3)C2)c1:

conformer	shape	energy above the lowest (eV)
1	S3-C4-C5-C6 58°; C7-C8-C9-C10 147°	0.000
2	S3-C4-C5-C6 64°; C7-C8-C9-C10 29°	0.002
3	S3-C4-C5-C6 57°; C7-C8-C9-C10 148°	0.017
4	S3-C4-C5-C6 -83°; C7-C8-C9-C10 26°	0.019